Calculated positions (Å), relaxed molecules. Atoms in the order of the SMILES, hydrogens last

CS(=O)(=O)/C=C\[C@@H](O)CC#N:

20
CS(=O)(=O)/C=C\[C@@H](O)CC#N
C -1.053 0.253 -2.068
S 0.381 1.220 -1.740
O -0.010 2.372 -0.963
O 1.090 1.421 -2.966
C 1.419 0.184 -0.753
C 1.309 -0.127 0.539
C 0.257 0.194 1.565
O -0.864 0.899 1.121
C -0.283 -1.112 2.161
C -0.917 -1.926 1.124
N -1.392 -2.547 0.271
H -1.562 0.044 -1.131
H -1.669 0.858 -2.730
H -0.746 -0.665 -2.561
H 2.260 -0.174 -1.330
H 2.113 -0.737 0.942
H 0.762 0.727 2.381
H -0.588 1.663 0.592
H -1.022 -0.864 2.920
H 0.515 -1.686 2.628

Bonds of each atom but hydrogen, with their lengths:
C1: S2 1.760, H12 1.087, H13 1.088, H14 1.086
S2: C1 1.760, O3 1.444, O4 1.430, C5 1.768
O3: S2 1.444
O4: S2 1.430
C5: S2 1.768, C6 1.333, H15 1.081
C6: C5 1.333, C7 1.504, H16 1.087
C7: C6 1.504, O8 1.397, C9 1.534, H17 1.098
O8: C7 1.397, H18 0.969
C9: C7 1.534, C10 1.463, H19 1.088, H20 1.088
C10: C9 1.463, N11 1.157
N11: C10 1.157

CP(C)c1cccc(CC2CCC2)c1:

33
CP(C)c1cccc(CC2CCC2)c1
C -2.855 1.574 -1.139
P -3.045 -0.123 -1.824
C -3.930 -0.899 -0.410
C -1.356 -0.781 -1.560
C -0.723 -1.414 -2.629
C 0.559 -1.938 -2.480
C 1.218 -1.824 -1.264
C 0.607 -1.194 -0.177
C 1.352 -1.007 1.117
C 2.202 0.251 1.089
C 1.500 1.628 1.070
C 2.631 2.158 1.980
C 2.934 0.696 2.374
C -0.677 -0.682 -0.342
H -3.834 2.052 -1.113
H -2.209 2.157 -1.792
H -2.437 1.575 -0.132
H -3.429 -0.723 0.543
H -4.938 -0.488 -0.359
H -4.007 -1.972 -0.577
H -1.240 -1.500 -3.575
H 1.041 -2.432 -3.311
H 2.215 -2.232 -1.149
H 0.643 -0.936 1.945
H 1.989 -1.873 1.308
H 2.912 0.196 0.259
H 0.552 1.581 1.611
H 1.335 2.109 0.109
H 3.441 2.584 1.390
H 2.364 2.855 2.772
H 2.366 0.403 3.258
H 3.973 0.399 2.502
H -1.152 -0.199 0.504

Bonds of each atom but hydrogen, with their lengths:
C1: P2 1.840, H15 1.090, H16 1.088, H17 1.090
P2: C1 1.840, C3 1.840, C4 1.832
C3: P2 1.840, H18 1.091, H19 1.090, H20 1.089
C4: P2 1.832, C5 1.394, C14 1.398
C5: C4 1.394, C6 1.393, H21 1.081
C6: C5 1.393, C7 1.388, H22 1.080
C7: C6 1.388, C8 1.397, H23 1.083
C8: C7 1.397, C9 1.505, C14 1.392
C9: C8 1.505, C10 1.519, H24 1.092, H25 1.092
C10: C9 1.519, C11 1.546, C13 1.544, H26 1.094
C11: C10 1.546, C12 1.545, H27 1.093, H28 1.087
C12: C11 1.545, C13 1.544, H29 1.089, H30 1.088
C13: C10 1.544, C12 1.544, H31 1.091, H32 1.088
C14: C4 1.398, C8 1.392, H33 1.084

CC#C/C=C/C=C\C=C\c1ccc([N+](=O)[O-])cc1:

31
CC#C/C=C/C=C\C=C\c1ccc([N+](=O)[O-])cc1
C 4.304 -0.448 -5.279
C 4.101 -0.894 -3.906
C 3.922 -1.261 -2.767
C 3.737 -1.710 -1.433
C 2.679 -1.368 -0.668
C 2.518 -1.848 0.682
C 1.485 -1.567 1.512
C 0.354 -0.730 1.199
C -0.644 -0.505 2.077
C -1.822 0.327 1.851
C -2.119 0.910 0.611
C -3.243 1.699 0.443
C -4.082 1.906 1.530
N -5.273 2.743 1.357
O -5.990 2.917 2.331
O -5.476 3.217 0.247
C -3.830 1.343 2.770
C -2.700 0.554 2.918
H 3.569 -0.902 -5.943
H 4.203 0.633 -5.352
H 5.296 -0.724 -5.631
H 4.497 -2.365 -1.023
H 1.928 -0.714 -1.091
H 3.302 -2.499 1.052
H 1.495 -2.007 2.503
H 0.321 -0.265 0.223
H -0.580 -0.971 3.055
H -1.470 0.743 -0.237
H -3.481 2.150 -0.507
H -4.508 1.527 3.589
H -2.488 0.106 3.880

Bonds of each atom but hydrogen, with their lengths:
C1: C2 1.458, H19 1.090, H20 1.088, H21 1.088
C2: C1 1.458, C3 1.210
C3: C2 1.210, C4 1.420
C4: C3 1.420, C5 1.350, H22 1.084
C5: C4 1.350, C6 1.442, H23 1.082
C6: C5 1.442, C7 1.355, H24 1.084
C7: C6 1.355, C8 1.441, H25 1.084
C8: C7 1.441, C9 1.348, H26 1.082
C9: C8 1.348, C10 1.460, H27 1.085
C10: C9 1.460, C11 1.402, C18 1.400
C11: C10 1.402, C12 1.384, H28 1.081
C12: C11 1.384, C13 1.389, H29 1.078
C13: C12 1.389, N14 1.466, C17 1.385
N14: C13 1.466, O15 1.222, O16 1.224
O15: N14 1.222
O16: N14 1.224
C17: C13 1.385, C18 1.386, H30 1.079
C18: C10 1.400, C17 1.386, H31 1.082

NC[C@@H](O)/C=C/C=O:

17
NC[C@@H](O)/C=C/C=O
N -0.535 2.643 -0.609
C -0.463 1.424 0.194
C 0.253 0.353 -0.631
O 1.473 0.871 -1.112
C 0.547 -0.847 0.203
C -0.146 -1.989 0.165
C 0.198 -3.097 1.065
O -0.395 -4.152 1.098
H -1.300 2.596 -1.269
H -0.687 3.455 -0.030
H 0.138 1.635 1.079
H -1.434 1.043 0.523
H -0.397 0.065 -1.467
H 1.285 1.798 -1.314
H 1.378 -0.743 0.895
H -0.969 -2.146 -0.520
H 1.058 -2.908 1.732

Bonds of each atom but hydrogen, with their lengths:
N1: C2 1.461, H9 1.011, H10 1.009
C2: N1 1.461, C3 1.530, H11 1.090, H12 1.094
C3: C2 1.530, O4 1.410, C5 1.491, H13 1.097
O4: C3 1.410, H14 0.967
C5: C3 1.491, C6 1.336, H15 1.086
C6: C5 1.336, C7 1.468, H16 1.082
C7: C6 1.468, O8 1.211, H17 1.105
O8: C7 1.211